## Conformers (computed, gas phase, atoms numbered as in the SMILES, hydrogens last, ±0.1 kcal/mol)

### CC(=O)/C=C\C(F)F

conformer: shape | energy above the lowest (kcal/mol)
1: C1-C2-C4-C5 180°; C4-C5-C6-F7 119° | 0.00
2: C1-C2-C4-C5 6°; C4-C5-C6-F7 155° | 2.38
3: C1-C2-C4-C5 56°; C4-C5-C6-F7 152° | 4.15

14
CC(=O)/C=C\C(F)F conformer 1, 0.00 kcal/mol
C -0.732 2.300 -0.306
C -0.077 0.953 -0.446
O 0.671 0.696 -1.366
C -0.415 -0.029 0.627
C 0.026 -1.287 0.726
C 0.949 -1.997 -0.209
F 2.069 -2.350 0.482
F 0.347 -3.157 -0.596
H -0.450 2.750 0.646
H -0.432 2.943 -1.126
H -1.817 2.184 -0.298
H -1.086 0.333 1.396
H -0.293 -1.900 1.560
H 1.239 -1.438 -1.089

14
CC(=O)/C=C\C(F)F conformer 2, 2.38 kcal/mol
C 1.718 -0.102 0.151
C 0.773 -1.178 0.618
O 1.197 -2.212 1.095
C -0.705 -1.014 0.533
C -1.436 -0.038 -0.017
C -0.955 1.179 -0.743
F -1.934 1.592 -1.586
F -0.735 2.196 0.137
H 1.420 0.880 0.511
H 2.714 -0.344 0.509
H 1.739 -0.076 -0.939
H -1.228 -1.831 1.012
H -2.515 -0.094 0.048
H -0.052 1.043 -1.329

14
CC(=O)/C=C\C(F)F conformer 3, 4.15 kcal/mol
C 1.436 -0.958 -0.628
C -0.043 -1.157 -0.815
O -0.495 -1.733 -1.780
C -0.984 -0.752 0.280
C -1.102 0.445 0.856
C -0.296 1.662 0.529
F -1.036 2.767 0.803
F 0.019 1.703 -0.792
H 1.792 -1.733 0.053
H 1.677 0.005 -0.188
H 1.939 -1.070 -1.584
H -1.682 -1.530 0.560
H -1.858 0.607 1.612
H 0.633 1.745 1.094

### COc1ccc(C=C=CC2CC2)cc1

1: C1-O2-C3-C4 0°; C5-C6-C7-C8 -179°; C8-C9-C10-C11 -145° | 0.00
2: C1-O2-C3-C4 179°; C5-C6-C7-C8 2°; C8-C9-C10-C11 14° | 0.16
3: C1-O2-C3-C4 1°; C5-C6-C7-C8 -3°; C8-C9-C10-C11 -146° | 0.19
4: C1-O2-C3-C4 1°; C5-C6-C7-C8 -179°; C8-C9-C10-C11 76° | 2.64

### CC(=O)[C@@H]1CCCC[C@H]1C(C)=O

1: C1-C2-C4-C5 -85°; C8-C9-C10-C11 -85°; C2 on C4 equatorial; C10 on C9 equatorial | 0.00
2: C1-C2-C4-C5 76°; C8-C9-C10-C11 76°; C2 on C4 equatorial; C10 on C9 equatorial | 3.26
3: C1-C2-C4-C5 -137°; C8-C9-C10-C11 46°; C2 on C4 equatorial; C10 on C9 equatorial | 4.64
4: C1-C2-C4-C5 -82°; C8-C9-C10-C11 -81° | 6.16

### CC(=O)[C@H]1CCCC[C@H]1C(C)=O

1: C1-C2-C4-C5 94°; C8-C9-C10-C11 -45°; C2 on C4 axial; C10 on C9 equatorial | 0.00
2: C1-C2-C4-C5 12°; C8-C9-C10-C11 -52°; C2 on C4 equatorial; C10 on C9 axial | 0.19
3: C1-C2-C4-C5 50°; C8-C9-C10-C11 106°; C2 on C4 equatorial; C10 on C9 axial | 4.76
4: C1-C2-C4-C5 47°; C8-C9-C10-C11 -85° | 5.72

### CC(=O)OC(=N)CC(=O)O

1: C1-C2-O4-C5 179°; C2-O4-C5-N6 -1°; O4-C5-C7-C8 180°; C5-C7-C8-O9 -180°; C7-C8-O10-H17 -1°; hydrogen bond N6-H···O3 1.99 Å; hydrogen bond O10-H···N6 1.74 Å | 0.00
2: C1-C2-O4-C5 172°; C2-O4-C5-N6 10°; O4-C5-C7-C8 67°; C5-C7-C8-O9 6°; C7-C8-O10-H17 -178°; hydrogen bond N6-H···O3 2.02 Å | 1.39
3: C1-C2-O4-C5 -163°; C2-O4-C5-N6 -152°; O4-C5-C7-C8 44°; C5-C7-C8-O9 -8°; C7-C8-O10-H17 179° | 1.47
4: C1-C2-O4-C5 173°; C2-O4-C5-N6 125°; O4-C5-C7-C8 -154°; C5-C7-C8-O9 161°; C7-C8-O10-H17 7°; hydrogen bond O10-H···N6 1.78 Å | 1.93
5: C1-C2-O4-C5 -178°; C2-O4-C5-N6 -5°; O4-C5-C7-C8 -58°; C5-C7-C8-O9 141°; C7-C8-O10-H17 -178°; hydrogen bond N6-H···O3 2.01 Å | 2.06

17
CC(=O)OC(=N)CC(=O)O conformer 1, 0.00 kcal/mol
C -0.171 -1.820 2.563
C 0.539 -1.384 1.322
O 1.584 -1.810 0.919
O -0.191 -0.404 0.696
C 0.225 0.212 -0.474
N 1.287 0.005 -1.120
C -0.819 1.207 -0.875
C -0.613 2.036 -2.142
O -1.450 2.838 -2.455
O 0.488 1.837 -2.855
H -0.295 -0.967 3.227
H -1.163 -2.186 2.306
H 0.405 -2.597 3.050
H 1.878 -0.707 -0.706
H -1.771 0.686 -0.987
H -0.966 1.909 -0.055
H 1.032 1.145 -2.414

17
CC(=O)OC(=N)CC(=O)O conformer 2, 1.39 kcal/mol
C -0.076 1.444 -2.444
C -0.852 1.262 -1.179
O -1.701 2.002 -0.764
O -0.447 0.118 -0.555
C -0.880 -0.233 0.725
N -1.782 0.288 1.425
C -0.079 -1.408 1.183
C 1.367 -1.051 1.408
O 1.840 0.050 1.352
O 2.089 -2.150 1.703
H 0.978 1.563 -2.199
H -0.173 0.557 -3.067
H -0.441 2.319 -2.969
H -2.213 1.077 0.952
H -0.497 -1.773 2.118
H -0.125 -2.215 0.452
H 2.992 -1.848 1.861

17
CC(=O)OC(=N)CC(=O)O conformer 3, 1.47 kcal/mol
C 0.635 2.552 0.059
C 0.231 1.248 0.661
O -0.761 1.031 1.297
O 1.180 0.297 0.399
C 0.897 -1.052 0.527
N 1.819 -1.865 0.805
C -0.492 -1.548 0.251
C -1.137 -0.988 -0.987
O -0.717 -0.101 -1.683
O -2.298 -1.620 -1.233
H 1.666 2.782 0.318
H 0.572 2.455 -1.023
H -0.032 3.333 0.405
H 2.689 -1.367 0.978
H -0.433 -2.630 0.164
H -1.149 -1.314 1.087
H -2.670 -1.211 -2.024

17
CC(=O)OC(=N)CC(=O)O conformer 4, 1.93 kcal/mol
C -2.803 -0.635 1.071
C -1.737 -0.151 0.143
O -1.783 -0.114 -1.051
O -0.648 0.290 0.857
C 0.496 0.630 0.146
N 1.018 1.768 0.286
C 1.099 -0.458 -0.686
C 2.597 -0.393 -0.980
O 3.174 -1.386 -1.330
O 3.204 0.786 -0.883
H -2.424 -1.478 1.646
H -3.671 -0.932 0.496
H -3.064 0.153 1.774
H 0.472 2.373 0.892
H 0.906 -1.424 -0.224
H 0.587 -0.470 -1.648
H 2.576 1.440 -0.510

### OB(OC(F)(F)F)c1cccnc1

1: H14-O1-B2-O3 3°; O1-B2-O3-C4 5°; B2-O3-C4-F5 64°; O1-B2-C8-C9 -178° | 0.00
2: H14-O1-B2-O3 -179°; O1-B2-O3-C4 1°; B2-O3-C4-F5 179°; O1-B2-C8-C9 -178° | 0.62
3: H14-O1-B2-O3 -180°; O1-B2-O3-C4 -1°; B2-O3-C4-F5 61°; O1-B2-C8-C9 0° | 1.27

18
OB(OC(F)(F)F)c1cccnc1 conformer 1, 0.00 kcal/mol
O -1.340 -1.578 0.983
B -0.330 -1.004 0.300
O 0.689 -1.722 -0.338
C 0.716 -3.055 -0.425
F -0.311 -3.529 -1.137
F 0.651 -3.643 0.779
F 1.835 -3.439 -1.006
C -0.246 0.537 0.183
C 0.762 1.178 -0.540
C 0.768 2.562 -0.614
C -0.239 3.264 0.041
N -1.216 2.682 0.742
C -1.203 1.350 0.801
H -1.326 -2.534 1.057
H 1.526 0.597 -1.037
H 1.530 3.094 -1.164
H -0.265 4.345 0.002
H -2.003 0.894 1.372

18
OB(OC(F)(F)F)c1cccnc1 conformer 2, 0.62 kcal/mol
O 1.602 -0.771 1.582
B 0.514 -0.202 1.024
O -0.406 0.418 1.857
C -0.271 0.504 3.193
F -1.312 1.166 3.676
F -0.240 -0.692 3.773
F 0.831 1.160 3.545
C 0.177 -0.169 -0.494
C -0.966 0.481 -0.971
C -1.224 0.493 -2.332
C -0.331 -0.149 -3.183
N 0.768 -0.781 -2.763
C 0.995 -0.778 -1.449
H 2.202 -1.175 0.955
H -1.637 0.968 -0.277
H -2.096 0.987 -2.735
H -0.502 -0.156 -4.252
H 1.897 -1.303 -1.149

18
OB(OC(F)(F)F)c1cccnc1 conformer 3, 1.27 kcal/mol
O -2.212 -0.286 0.454
B -1.022 0.338 0.333
O -0.949 1.684 0.657
C -2.000 2.413 1.074
F -2.524 1.941 2.201
F -2.967 2.463 0.162
F -1.588 3.650 1.301
C 0.302 -0.325 -0.147
C 0.383 -1.670 -0.514
C 1.594 -2.196 -0.935
C 2.699 -1.353 -0.976
N 2.660 -0.063 -0.634
C 1.484 0.421 -0.231
H -2.197 -1.213 0.216
H -0.487 -2.315 -0.478
H 1.688 -3.232 -1.224
H 3.661 -1.727 -1.301
H 1.475 1.468 0.043